Vibrations (computed, isolated molecules, harmonic)

**Nc1ccc(OCO)c(F)c1, C7H8FNO2**

Frequencies (harmonic, cm-1): 48, 113, 146, 219, 230, 246, 279, 327, 352, 390, 457, 474, 502, 547, 608, 659, 671, 716, 746, 772, 819, 861, 941, 982, 1046, 1082, 1101, 1113, 1158, 1197, 1246, 1283, 1314, 1334, 1358, 1402, 1450, 1496, 1531, 1564, 1648, 1662, 1686, 3064, 3125, 3183, 3199, 3223, 3562, 3662, 3835
Zero-point energy: 92.4 kcal/mol
Entropy at 298.15 K (vibrations below 60 cm^-1 counted as 60): 410.8 J/(mol K)
Rotational constants (GHz): 1.997, 0.735, 0.551

**CSCOC(=O)[C@H](O)S(C)(=O)=O, C5H10O5S2**

Frequencies (harmonic, cm-1): 22, 40, 61, 93, 112, 140, 174, 178, 203, 212, 244, 260, 302, 329, 338, 374, 465, 472, 501, 534, 625, 718, 738, 788, 822, 838, 901, 943, 972, 976, 984, 991, 1034, 1139, 1178, 1216, 1257, 1275, 1316, 1349, 1359, 1375, 1379, 1453, 1455, 1464, 1474, 1483, 1499, 1793, 3050, 3067, 3077, 3098, 3145, 3148, 3158, 3169, 3196, 3695
Zero-point energy: 102.4 kcal/mol
Entropy at 298.15 K (vibrations below 60 cm^-1 counted as 60): 499.2 J/(mol K)
Rotational constants (GHz): 1.218, 0.475, 0.381

**CSNC(=O)Nc1ccc(Cl)cc1, C8H9ClN2OS**

Frequencies (harmonic, cm-1): 28, 34, 71, 76, 112, 147, 173, 196, 271, 306, 338, 356, 403, 417, 484, 500, 512, 568, 600, 641, 711, 714, 734, 757, 823, 855, 873, 908, 953, 976, 981, 988, 1031, 1047, 1122, 1133, 1197, 1247, 1281, 1318, 1338, 1349, 1378, 1435, 1465, 1488, 1534, 1577, 1639, 1652, 1772, 3043, 3138, 3149, 3174, 3209, 3216, 3257, 3568, 3614
Zero-point energy: 102.7 kcal/mol
Entropy at 298.15 K (vibrations below 60 cm^-1 counted as 60): 482.7 J/(mol K)
Rotational constants (GHz): 1.819, 0.233, 0.213

**CO[C@]1(COc2ccc(SC)cc2[C@H](Br)CCl)CC[C@H](O)[C@H](F)C1, C17H23BrClFO3S**

Frequencies (harmonic, cm-1): 16, 26, 28, 36, 37, 58, 75, 80, 86, 98, 110, 134, 150, 154, 172, 199, 201, 208, 213, 242, 249, 262, 278, 281, 305, 326, 346, 355, 361, 369, 387, 391, 432, 461, 495, 500, 530, 560, 571, 634, 653, 670, 677, 710, 735, 743, 752, 771, 807, 819, 820, 867, 886, 887, 904, 935, 950, 972, 976, 978, 993, 1009, 1025, 1067, 1080, 1085, 1091, 1113, 1126, 1134, 1150, 1164, 1174, 1178, 1181, 1185, 1205, 1220, 1221, 1226, 1247, 1264, 1296, 1301, 1310, 1315, 1322, 1328, 1343, 1355, 1357, 1372, 1381, 1392, 1407, 1415, 1424, 1449, 1452, 1468, 1475, 1477, 1490, 1492, 1495, 1496, 1510, 1512, 1524, 1538, 1624, 1646, 2965, 3009, 3014, 3028, 3040, 3043, 3044, 3058, 3070, 3076, 3088, 3105, 3114, 3115, 3118, 3134, 3141, 3148, 3182, 3192, 3198, 3213, 3846
Zero-point energy: 238.7 kcal/mol
Entropy at 298.15 K (vibrations below 60 cm^-1 counted as 60): 722.6 J/(mol K)
Rotational constants (GHz): 0.292, 0.091, 0.084

**CO[C@]1(COc2ccc(SC)cc2[C@@H](Br)CCl)CC[C@H](O)[C@H](F)C1, C17H23BrClFO3S**

Frequencies (harmonic, cm-1): 19, 21, 23, 39, 46, 58, 68, 86, 89, 94, 98, 126, 145, 153, 182, 202, 211, 218, 248, 250, 263, 279, 303, 307, 323, 342, 344, 355, 380, 385, 415, 418, 427, 472, 495, 518, 538, 545, 598, 630, 642, 646, 682, 705, 732, 734, 752, 762, 798, 810, 815, 845, 884, 896, 897, 936, 952, 973, 976, 977, 987, 994, 1032, 1034, 1051, 1071, 1087, 1107, 1114, 1126, 1134, 1156, 1171, 1182, 1193, 1198, 1200, 1219, 1238, 1240, 1259, 1268, 1280, 1297, 1310, 1316, 1320, 1339, 1348, 1358, 1362, 1365, 1378, 1390, 1403, 1408, 1413, 1441, 1444, 1465, 1477, 1478, 1484, 1494, 1495, 1498, 1504, 1517, 1522, 1523, 1618, 1645, 3022, 3030, 3037, 3042, 3044, 3063, 3067, 3077, 3084, 3087, 3096, 3100, 3113, 3115, 3115, 3135, 3135, 3148, 3154, 3180, 3211, 3227, 3816
Zero-point energy: 239.0 kcal/mol
Entropy at 298.15 K (vibrations below 60 cm^-1 counted as 60): 717.7 J/(mol K)
Rotational constants (GHz): 0.253, 0.100, 0.087